Relaxed molecules: computed positions (bohr); atoms in the order of the SMILES, hydrogens last

N#C/C=C\C=C/CF

N1: at (5.510, 4.488, -1.955)
C2: at (3.569, 4.302, -0.957)
C3: at (1.174, 4.089, 0.270)
C4: at (-0.083, 1.882, 0.449)
C5: at (0.882, -0.469, -0.577)
C6: at (-0.213, -2.755, -0.488)
C7: at (-2.659, -3.564, 0.643)
F8: at (-3.999, -1.617, 1.758)
H9: at (0.404, 5.805, 1.057)
H10: at (-1.883, 1.881, 1.402)
H11: at (2.695, -0.349, -1.519)
H12: at (0.792, -4.313, -1.359)
H13: at (-2.325, -4.995, 2.090)
H14: at (-3.864, -4.390, -0.812)

C=C[C@H](C=O)N/C=C/CCO

C1: at (4.619, -2.222, 1.829)
C2: at (2.303, -2.008, 2.789)
C3: at (1.085, 0.480, 3.438)
C4: at (1.362, 0.937, 6.258)
O5: at (-0.382, 1.454, 7.626)
N6: at (-1.539, 0.586, 2.784)
C7: at (-2.263, 1.183, 0.343)
C8: at (-0.779, 1.249, -1.712)
C9: at (-1.796, 1.767, -4.303)
C10: at (-1.779, -0.605, -5.936)
O11: at (-3.330, -2.529, -4.911)
H12: at (5.733, -0.569, 1.368)
H13: at (5.452, -4.048, 1.464)
H14: at (1.181, -3.666, 3.219)
H15: at (2.176, 1.997, 2.518)
H16: at (3.308, 0.757, 6.979)
H17: at (-2.627, 1.287, 4.182)
H18: at (-4.264, 1.581, 0.159)
H19: at (1.214, 0.802, -1.558)
H20: at (-0.669, 3.219, -5.245)
H21: at (-3.731, 2.467, -4.174)
H22: at (0.165, -1.281, -6.161)
H23: at (-2.530, -0.198, -7.808)
H24: at (-2.914, -2.647, -3.144)